Reaction enthalpies from bond strengths, computed (gas phase, 298.15 K, bond dissociation enthalpies in kcal/mol, ±0.5 kcal/mol):

C=CC(OC#N)SC + [H][H] → C=CC(S)OC#N + C; broken S-C in C=CC(OC#N)SC 75.6, H-H in [H][H] 104.1; formed S-H in C=CC(S)OC#N 87.9, C-H in C 104.7; ΔH 179.7 - 192.6 = -12.9 kcal/mol

C=CCC(C=C)OC#N + O → C=CC(CC(=C)O)OC#N + [H][H]; broken C-H in C=CCC(C=C)OC#N 109.2, O-H in O 118.6; formed C-O in C=CC(CC(=C)O)OC#N 110.4, H-H in [H][H] 104.1; ΔH 227.8 - 214.5 = 13.3 kcal/mol